Isomers, calculated (gas phase, 298.15 K)

C8H14BN7O4 (±4 kJ/mol):

| isomer | ΔH relative to the lowest isomer listed (kJ/mol) |
| --- | --- |
| N#C[C@]1(Nc2nnco2)C[C@@H](O)N[C@@H](CNB(O)O)N1 | 0.0 |
| CC(C)(C)OB(O)c1nnc(O[C@H](O)c2nnn[nH]2)[nH]1 | 91.3 |
| NNc1ccc(OCn2ncnc2B(O)O[C@H](N)O)[nH]1 | 105.5 |

C13H17NSi (±3 kJ/mol):

| isomer | ΔH relative to the lowest isomer listed (kJ/mol) |
| --- | --- |
| C[Si](C)(C)c1cc(N)c2ccccc2c1 | 0.0 |
| C[Si](C)(C)c1ccc2c(N)cccc2c1 | 0.4 |
| C[Si](C)(C)Cc1cc2ccccc2cn1 | 9.6 |
| C[Si](C)(C)c1ccc(-c2ccccc2)[nH]1 | 35.1 |
| C[Si](C)(C)C/C=C/c1ccc(C#N)cc1 | 95.2 |

C11H13NO3 (±3 kJ/mol):

| isomer | ΔH relative to the lowest isomer listed (kJ/mol) |
| --- | --- |
| NC(=O)C[C@H](Cc1ccccc1)C(=O)O | 0.0 |
| O=C(O)CCC(=O)NCc1ccccc1 | 19.4 |
| CC(=O)Nc1cccc(COC(C)=O)c1 | 48.0 |
| CCNC(=O)c1cccc(OC(C)=O)c1 | 58.0 |
| CC(=O)O[C@H](Cc1ccncc1)C(C)=O | 110.1 |
| COc1ccc([C@](O)(CC#N)OC)cc1 | 216.9 |

C12H15NO3S (±1.1 kJ/mol):

| isomer | ΔH relative to the lowest isomer listed (kJ/mol) |
| --- | --- |
| O=S(=O)(N[C@H]1CCO[C@H]2C[C@@H]12)c1ccccc1 | 0.0 |
| O=S(=O)(N[C@H]1CCO[C@@H]2C[C@@H]21)c1ccccc1 | 6.4 |
| O=S(=O)(N[C@H]1CCO[C@@H]2C[C@H]21)c1ccccc1 | 140.1 |

C3H8N2O2 (±1.4 kJ/mol):

| isomer | ΔH relative to the lowest isomer listed (kJ/mol) |
| --- | --- |
| CO[C@H](CN)N=O | 0.0 |
| CC(C)N[N+](=O)[O-] | 7.8 |

C7H15BrOSi (±0.8 kJ/mol):

| isomer | ΔH relative to the lowest isomer listed (kJ/mol) |
| --- | --- |
| C[Si](C)(C)[C@H](Br)C[C@H]1CO1 | 0.0 |
| C[Si](C)(C)[C@H](Br)C[C@@H]1CO1 | 1.3 |